## Proton affinities of Sc1cccc(OCBr)c1 (calculated, isolated molecules, 298.15 K, ±0.5 kcal/mol)

ion formed	atom	proton affinity (kcal/mol)
[SH2+]c1cccc(OCBr)c1	S	188.4
Sc1cccc([OH+]CBr)c1	O	179.4